Computed geometry (gas phase, Å, at the energy minimum)

33
C13H13N5O2
H -2.19 3.45 -0.88
H 3.86 -1.87 -1.77
H 4.03 -3.55 -1.47
C 1.29 -1.67 -1.45
C -0.84 -0.69 -2.00
H -0.38 -2.78 -2.20
C -1.64 2.54 -0.65
N -0.46 -0.21 2.99
H -2.26 2.71 -2.96
C -0.39 -1.39 2.15
O -1.64 1.97 -2.95
C -0.38 0.56 -1.58
C 2.12 -2.91 -1.38
O 1.63 -4.02 -1.29
N 3.48 -2.72 -1.39
C -0.85 0.98 2.50
C 1.76 -0.42 -1.06
H -1.86 -0.78 -2.37
H 1.28 1.65 -0.79
C -1.04 2.11 3.34
H 2.76 -0.31 -0.67
N -1.42 3.27 2.86
H -0.90 2.05 4.41
H -1.38 -1.68 1.79
C 0.93 0.69 -1.12
H -0.46 -0.32 3.98
H 0.04 -2.20 2.73
N -1.05 1.10 1.20
C -1.40 2.33 0.77
H 0.24 -1.20 1.28
C -0.02 -1.80 -1.91
C -1.26 1.74 -1.66
N -1.60 3.40 1.54

Structure: CNc1cnnc(/C=C(/O)c2ccc(C(N)=O)cc2)n1

34
C10H17N3O3S
O 2.42 -1.93 0.53
C -1.13 2.27 0.11
H -4.61 0.79 0.99
C 0.27 -2.27 -0.35
H -0.12 -2.29 -2.49
H -4.78 1.62 2.55
C -0.13 1.79 -0.80
H -0.74 -2.56 -0.07
N 3.26 -0.36 -1.61
H 1.89 -0.13 1.38
H 1.58 -2.54 -2.07
C 0.46 -0.76 -0.13
H -3.47 3.03 0.96
H 0.40 -3.83 -1.82
H -0.22 -0.44 0.67
H 1.65 -3.81 0.40
S -0.01 0.24 -1.57
C -4.07 1.16 1.86
H 1.59 3.03 -1.48
H -3.61 0.31 2.36
C 1.92 -0.59 0.39
N -0.94 3.51 0.47
O 0.23 3.90 -0.20
H -2.45 2.53 2.31
H 3.61 0.46 0.15
C -3.03 2.17 1.46
C 1.30 -2.80 0.64
H 0.91 -2.79 1.66
C 0.55 -2.76 -1.77
N 2.79 0.22 -0.39
H 3.39 -1.35 -1.48
C 0.68 2.87 -0.93
O -2.13 1.51 0.55
H 2.54 -0.21 -2.30

Structure: CCOc1nocc1S[C@H]1[C@@H](C)CO[C@H]1NN

34
C10H17N3O3S
N 0.73 0.12 1.95
H -2.62 2.44 -0.37
H 3.05 -0.93 -1.38
C -3.05 1.45 -0.28
C 3.41 0.34 0.29
H -3.92 1.45 -2.24
O -1.96 0.57 -0.63
H 2.04 0.79 -2.89
H 0.48 -0.81 3.67
H -1.24 -3.79 0.23
C -2.07 -0.69 -0.23
C -1.60 -2.78 0.13
C -4.22 1.27 -1.21
H 3.21 1.38 0.59
N -3.09 -1.15 0.45
H 3.66 1.26 -2.40
H 2.02 -0.31 3.42
C 2.64 -0.00 -0.98
H 4.49 0.20 0.20
H 2.26 2.01 -1.64
H -5.00 1.99 -0.95
H 0.86 1.10 1.73
C 1.52 -0.70 1.07
H 0.64 0.61 -0.41
H -3.32 1.26 0.76
N 1.05 -0.05 3.33
H -4.63 0.27 -1.13
C 1.25 -0.29 -0.39
O -2.79 -2.51 0.67
O 2.93 -0.58 1.26
H 1.28 -1.75 1.27
S 0.41 -1.55 -1.38
C 2.65 1.08 -2.04
C -1.08 -1.69 -0.48

Structure: CCOc1nocc1S[C@@H]1[C@@H](C)CO[C@H]1NN

28
C9H14BrN3O
C -0.67 1.05 0.35
Br 3.04 -0.28 0.46
N 2.27 0.03 4.05
C 0.61 -0.01 2.03
H -0.58 1.79 2.42
H -1.83 2.70 -0.02
N -0.17 -0.74 -1.44
C 1.13 -0.59 0.70
H 0.89 2.06 1.47
H 1.01 0.09 -2.95
O 0.14 -2.69 1.27
H -1.55 0.46 0.60
H 1.58 -2.60 -0.14
N -1.11 2.15 -0.49
C -0.02 -0.20 -2.78
H -0.34 2.78 -0.69
C 0.94 -2.10 0.59
C 1.55 -0.00 3.14
H -0.27 -0.98 -3.50
H -1.73 -2.00 -1.96
H -2.28 -0.44 -1.35
C -1.53 -1.22 -1.23
H -1.63 -1.67 -0.24
H -0.23 -0.65 2.32
C 0.33 0.17 -0.41
H 1.04 0.84 -0.90
H -0.67 0.66 -2.96
C 0.07 1.37 1.65

Structure: CN(C)[C@H]1[C@H](N)C[C@H](C#N)[C@@]1(Br)C=O

35
C12H18N4O
N 1.77 -2.43 -1.20
C 1.09 -0.55 0.56
H -4.27 2.21 0.83
H 1.40 -3.90 -2.60
H -2.92 1.03 2.31
H -1.90 0.66 -1.65
H -0.78 -0.51 2.86
C -2.76 2.39 -0.70
H 1.54 1.12 1.80
C -1.35 0.59 1.10
C -0.60 1.25 -0.05
H 0.55 -1.49 0.62
H 0.18 -0.29 -1.36
N 4.06 -2.03 -0.76
H -0.18 2.18 0.35
H 1.35 0.95 -0.93
C 2.76 -1.80 -0.58
C 1.04 0.16 1.90
N -2.47 1.43 1.50
H -0.52 1.22 2.96
C -3.44 1.64 0.43
H -3.47 2.54 -1.52
C -0.43 0.36 2.30
H -1.72 -0.39 0.72
H -3.83 0.68 0.05
C -1.55 1.60 -1.19
C 4.33 -2.97 -1.64
C 0.53 0.34 -0.55
H -1.02 2.15 -1.97
H -2.45 3.37 -0.34
C 2.18 -3.36 -2.07
O 2.48 -0.86 0.31
H 5.37 -3.19 -1.82
N 3.43 -3.68 -2.34
H 1.57 -0.41 2.65

Structure: c1ncnc(O[C@H]2CC[C@H]3NCCC[C@@H]3C2)n1

35
C12H18N4O
H 0.40 -0.55 -1.46
C -2.11 -0.93 -0.46
H 1.36 0.63 0.50
H 2.64 -0.55 5.94
C 1.18 -0.69 3.08
H -2.23 0.11 1.43
H 4.07 -1.85 2.31
H -1.63 -0.82 -3.02
H -2.05 1.15 -0.93
C 2.50 -0.74 4.88
C -1.74 -0.77 1.02
N -1.98 0.07 -2.68
O -0.01 -0.41 2.59
H 0.36 2.19 -4.02
H -1.68 -1.86 -0.84
H 0.03 2.46 -1.58
H -1.75 0.93 -4.56
H 1.54 1.61 -1.86
C 0.46 1.53 -1.96
H -2.09 -1.63 1.60
C -0.25 -0.62 1.18
C 3.28 -1.44 2.92
H -0.17 1.47 0.75
N 1.30 -0.44 4.39
C -0.06 0.38 -1.10
H -3.19 -1.00 -0.58
C 0.05 1.34 -3.42
C -1.58 0.23 -1.29
N 3.53 -1.25 4.21
H 0.27 -1.53 0.88
N 2.13 -1.18 2.29
H 0.55 0.45 -3.82
C -1.46 1.14 -3.53
H -1.97 2.06 -3.23
C 0.28 0.55 0.37

Structure: c1ncnc(O[C@H]2CC[C@@H]3NCCC[C@H]3C2)n1